**Computed bond strengths (gas phase, 298.15 K, machine-learned potential, ±1.9 kJ/mol)**

**[SiH3]CP**

| bond | radicals formed | bond dissociation enthalpy (kJ/mol) |
| --- | --- | --- |
| C-H | [SiH3][CH]P + hydrogen atom ([H]) | 395 |
| Si-H | [SiH2]CP + hydrogen atom ([H]) | 388 |
| C-Si | [SiH3] + [CH2]P | 352 |
| P-H | [SiH3]C[PH] + hydrogen atom ([H]) | 336 |
| C-P | [CH2][SiH3] + [PH2] | 295 |

**c1ccc(CCPC2CCC2)cc1**

| bond | radicals formed | bond dissociation enthalpy (kJ/mol) |
| --- | --- | --- |
| C-H | [c]1ccc(CCPC2CCC2)cc1 + hydrogen atom ([H]) | 472 |
| C-H | [c]1cccc(CCPC2CCC2)c1 + hydrogen atom ([H]) | 471 |
| C-H | [c]1ccccc1CCPC1CCC1 + hydrogen atom ([H]) | 470 |
| C-C | phenyl radical ([c]1ccccc1) + [CH2]CPC1CCC1 | 429 |
| C-H | [CH]1CC(PCCc2ccccc2)C1 + hydrogen atom ([H]) | 418 |
| C-H | [CH]1CCC1PCCc1ccccc1 + hydrogen atom ([H]) | 414 |
| C-H | [CH](Cc1ccccc1)PC1CCC1 + hydrogen atom ([H]) | 402 |
| C-H | c1ccc(CCP[C]2CCC2)cc1 + hydrogen atom ([H]) | 398 |
| C-H | [CH](CPC1CCC1)c1ccccc1 + hydrogen atom ([H]) | 363 |
| P-H | c1ccc(CC[P]C2CCC2)cc1 + hydrogen atom ([H]) | 340 |
| C-P | [PH]CCc1ccccc1 + [CH]1CCC1 | 309 |
| C-C | benzyl radical ([CH2]c1ccccc1) + [CH2]PC1CCC1 | 309 |
| C-P | [CH2]Cc1ccccc1 + [PH]C1CCC1 | 308 |